Electron affinities of radicals (calculated, isolated molecules, 298.15 K, machine-learned potential, ±2 kJ/mol):

radical	anion	electron affinity (kJ/mol)
[C]#CCCC(=O)OCC=C	[C-]#CCCC(=O)OCC=C	292
C#CC[CH]C(=O)OCC=C	C#CC[CH-]C(=O)OCC=C	184
[C]#CCCC(=O)OCCO	[C-]#CCCC(=O)OCCO	358
C#CC[CH]C(=O)OCCO	C#CC[CH-]C(=O)OCCO	221
C#CCCC(=O)OCC[O]	C#CCCC(=O)OCC[O-]	213